# Bond dissociation enthalpies, computed (gas phase, 298.15 K, machine-learned potential, ±0.02 eV)

## C#Cc1nc(F)n[nH]1

bond: radicals formed, bond dissociation enthalpy (eV)
- N-H: C#CC1=NC(F)=N[N]1 + [H], 4.430
- C-F: C#Cc1n[c]n[nH]1 + [F], 5.716
- C-H: [C]#Cc1nc(F)n[nH]1 + [H], 5.753
- C-C: [C]#C + Fc1n[c][nH]n1, 6.241

## CC(=O)C(C#N)NC(=O)c1ccccc1

- C-C: C[C]=O + N#C[CH]NC(=O)c1ccccc1, 2.908
- C-H: CC(=O)[C](C#N)NC(=O)c1ccccc1 + [H], 3.343
- C-N: CC(=O)[CH]C#N + [NH]C(=O)c1ccccc1, 3.511
- C-C: [CH3] + N#CC([C]=O)NC(=O)c1ccccc1, 3.865
- C-C: CC(=O)[CH]NC(=O)c1ccccc1 + [C]#N, 4.135
- C-H: [CH2]C(=O)C(C#N)NC(=O)c1ccccc1 + [H], 4.177
- C-N: CC(=O)C([NH])C#N + O=[C]c1ccccc1, 4.219
- C-C: CC(=O)C(C#N)N[C]=O + [c]1ccccc1, 4.483
- N-H: CC(=O)C(C#N)[N]C(=O)c1ccccc1 + [H], 4.683
- C-H: CC(=O)C(C#N)NC(=O)c1[c]cccc1 + [H], 4.827
- C-H: CC(=O)C(C#N)NC(=O)c1cc[c]cc1 + [H], 4.897
- C-H: CC(=O)C(C#N)NC(=O)c1c[c]ccc1 + [H], 4.900

## O=[N+]([O-])c1csc(C(F)(F)F)n1

- C-N: O=[N+][O-] + FC(F)(F)c1n[c]cs1, 2.990
- C-C: O=[N+]([O-])c1cs[c]n1 + F[C](F)F, 4.519
- C-H: O=[N+]([O-])c1[c]sc(C(F)(F)F)n1 + [H], 5.259
- C-F: O=[N+]([O-])c1csc([C](F)F)n1 + [F], 5.419

## CC#CC=CCC#N

- C-H: CC#CC=C[CH]C#N + [H], 3.372
- C-H: [CH2]C#CC=CCC#N + [H], 3.818
- C-C: [CH]=CC#CC + [CH2]C#N, 4.170
- C-C: [CH2]C=CC#CC + [C]#N, 4.397
- C-H: CC#C[C]=CCC#N + [H], 4.430
- C-H: CC#CC=[C]CC#N + [H], 4.867
- C-C: [CH3] + [C]#CC=CCC#N, 5.407
- C-C: [C]#CC + [CH]=CCC#N, 6.032